Bond strengths (computed, gas phase, 298.15 K, machine-learned potential, ±2 kJ/mol):

**O=C(CC(F)F)SCCl**

bond	radicals formed	bond dissociation enthalpy (kJ/mol)
C-F	O=C(C[CH]F)SCCl + [F] (fluorine atom)	506.3
C-H	O=C(C[C](F)F)SCCl + [H] (hydrogen atom)	431.5
C-H	O=C([CH]C(F)F)SCCl + [H] (hydrogen atom)	407.0
C-H	O=C(CC(F)F)S[CH]Cl + [H] (hydrogen atom)	395.6
C-C	[CH2]C(=O)SCCl + F[CH]F	371.1
C-C	O=[C]SCCl + [CH2]C(F)F	347.8
C-S	O=[C]CC(F)F + [S]CCl	316.9
C-Cl	[CH2]SC(=O)CC(F)F + [Cl] (chlorine atom)	315.4
C-S	O=C([S])CC(F)F + [CH2]Cl	308.3

**O=C(CC1CCC1)SCCCO**

bond	radicals formed	bond dissociation enthalpy (kJ/mol)
O-H	[O]CCCSC(=O)CC1CCC1 + [H] (hydrogen atom)	452.9
C-H	O=C(CC1[CH]CC1)SCCCO + [H] (hydrogen atom)	420.0
C-H	O=C(CC1C[CH]C1)SCCCO + [H] (hydrogen atom)	419.3
C-H	O=C(C[C]1CCC1)SCCCO + [H] (hydrogen atom)	417.0
C-H	O=C(CC1CCC1)SC[CH]CO + [H] (hydrogen atom)	414.9
C-H	O=C(CC1CCC1)S[CH]CCO + [H] (hydrogen atom)	411.0
C-O	[CH2]CCSC(=O)CC1CCC1 + [OH] (hydroxyl radical)	410.0
C-H	O=C(CC1CCC1)SCC[CH]O + [H] (hydrogen atom)	399.8
C-H	O=C([CH]C1CCC1)SCCCO + [H] (hydrogen atom)	383.9
C-C	[CH2]CSC(=O)CC1CCC1 + [CH2]O	375.4
C-C	[CH2]SC(=O)CC1CCC1 + [CH2]CO	368.2
C-C	[CH2]C(=O)SCCCO + [CH]1CCC1	361.5
C-C	O=[C]SCCCO + [CH2]C1CCC1	356.3
C-S	O=C([S])CC1CCC1 + [CH2]CCO	342.7
C-S	O=[C]CC1CCC1 + OCCC[S]	330.9

**O=C(CCCO)SCC1CO1**

bond	radicals formed	bond dissociation enthalpy (kJ/mol)
O-H	[O]CCCC(=O)SCC1CO1 + [H] (hydrogen atom)	441.5
C-H	O=C(CCCO)SCC1[CH]O1 + [H] (hydrogen atom)	434.0
C-H	O=C(CCCO)SC[C]1CO1 + [H] (hydrogen atom)	426.2
C-H	O=C(C[CH]CO)SCC1CO1 + [H] (hydrogen atom)	413.4
C-H	O=C(CC[CH]O)SCC1CO1 + [H] (hydrogen atom)	401.1
C-O	[CH2]CCC(=O)SCC1CO1 + [OH] (hydroxyl radical)	400.4
C-H	O=C(CCCO)S[CH]C1CO1 + [H] (hydrogen atom)	394.2
C-H	O=C([CH]CCO)SCC1CO1 + [H] (hydrogen atom)	386.8
C-C	[CH2]SC(=O)CCCO + [CH]1CO1	377.6
C-C	[CH2]CC(=O)SCC1CO1 + [CH2]O	367.8
C-C	[CH2]C(=O)SCC1CO1 + [CH2]CO	360.0
C-C	O=[C]SCC1CO1 + [CH2]CCO	353.7
C-S	O=[C]CCCO + [S]CC1CO1	320.9
C-S	O=C([S])CCCO + [CH2]C1CO1	316.3

**O=C(CCCO)SC[SiH3]**

bond	radicals formed	bond dissociation enthalpy (kJ/mol)
O-H	[O]CCCC(=O)SC[SiH3] + [H] (hydrogen atom)	443.2
C-H	O=C(C[CH]CO)SC[SiH3] + [H] (hydrogen atom)	413.6
C-H	O=C(CC[CH]O)SC[SiH3] + [H] (hydrogen atom)	402.4
C-O	[CH2]CCC(=O)SC[SiH3] + [OH] (hydroxyl radical)	402.3
C-H	O=C([CH]CCO)SC[SiH3] + [H] (hydrogen atom)	388.1
C-H	O=C(CCCO)S[CH][SiH3] + [H] (hydrogen atom)	387.2
Si-H	O=C(CCCO)SC[SiH2] + [H] (hydrogen atom)	384.7
C-C	[CH2]CC(=O)SC[SiH3] + [CH2]O	371.6
C-C	[CH2]C(=O)SC[SiH3] + [CH2]CO	362.3
C-C	O=[C]SC[SiH3] + [CH2]CCO	357.9
C-Si	[CH2]SC(=O)CCCO + [SiH3]	339.7
C-S	O=C([S])CCCO + [CH2][SiH3]	319.0
C-S	O=[C]CCCO + [SiH3]C[S]	313.5

**O=C(CCCl)SCC(F)(F)F**

bond	radicals formed	bond dissociation enthalpy (kJ/mol)
C-F	O=C(CCCl)SC[C](F)F + [F] (fluorine atom)	526.5
C-H	O=C(C[CH]Cl)SCC(F)(F)F + [H] (hydrogen atom)	412.4
C-H	O=C(CCCl)S[CH]C(F)(F)F + [H] (hydrogen atom)	407.6
C-H	O=C([CH]CCl)SCC(F)(F)F + [H] (hydrogen atom)	393.4
C-C	[CH2]SC(=O)CCCl + F[C](F)F	386.7
C-Cl	[CH2]CC(=O)SCC(F)(F)F + [Cl] (chlorine atom)	352.1
C-C	[CH2]C(=O)SCC(F)(F)F + [CH2]Cl	348.2
C-C	O=[C]SCC(F)(F)F + [CH2]CCl	346.0
C-S	O=C([S])CCCl + [CH2]C(F)(F)F	326.6
C-S	O=[C]CCCl + FC(F)(F)C[S]	317.9

**O=C(CCCl)SCCCO**

bond	radicals formed	bond dissociation enthalpy (kJ/mol)
O-H	[O]CCCSC(=O)CCCl + [H] (hydrogen atom)	447.6
C-H	O=C(CCCl)SC[CH]CO + [H] (hydrogen atom)	411.1
C-H	O=C(CCCl)S[CH]CCO + [H] (hydrogen atom)	408.5
C-H	O=C(C[CH]Cl)SCCCO + [H] (hydrogen atom)	405.7
C-H	O=C(CCCl)SCC[CH]O + [H] (hydrogen atom)	404.4
C-O	[CH2]CCSC(=O)CCCl + [OH] (hydroxyl radical)	403.5
C-H	O=C([CH]CCl)SCCCO + [H] (hydrogen atom)	397.7
C-C	[CH2]CSC(=O)CCCl + [CH2]O	368.6
C-C	[CH2]SC(=O)CCCl + [CH2]CO	363.1
C-Cl	[CH2]CC(=O)SCCCO + [Cl] (chlorine atom)	349.5
C-C	O=[C]SCCCO + [CH2]CCl	347.9
C-C	[CH2]C(=O)SCCCO + [CH2]Cl	343.3
C-S	O=C([S])CCCl + [CH2]CCO	338.9
C-S	O=[C]CCCl + OCCC[S]	325.8

**O=C(CCCl)SCc1cccs1**

bond	radicals formed	bond dissociation enthalpy (kJ/mol)
C-H	O=C(CCCl)SCc1cc[c]s1 + [H] (hydrogen atom)	492.4
C-H	O=C(CCCl)SCc1[c]ccs1 + [H] (hydrogen atom)	487.7
C-H	O=C(CCCl)SCc1c[c]cs1 + [H] (hydrogen atom)	482.8
C-C	[CH2]SC(=O)CCCl + [c]1cccs1	427.8
C-H	O=C(C[CH]Cl)SCc1cccs1 + [H] (hydrogen atom)	411.9
C-H	O=C([CH]CCl)SCc1cccs1 + [H] (hydrogen atom)	392.2
C-Cl	[CH2]CC(=O)SCc1cccs1 + [Cl] (chlorine atom)	352.6
C-H	O=C(CCCl)S[CH]c1cccs1 + [H] (hydrogen atom)	349.6
C-C	[CH2]C(=O)SCc1cccs1 + [CH2]Cl	347.9
C-C	O=[C]SCc1cccs1 + [CH2]CCl	345.1
C-S	O=[C]CCCl + [S]Cc1cccs1	324.7
C-S	O=C([S])CCCl + [CH2]c1cccs1	265.2

**O=C(CCF)SCc1ccc(C(F)(F)F)cc1**

bond	radicals formed	bond dissociation enthalpy (kJ/mol)
C-F	O=C(CCF)SCc1ccc([C](F)F)cc1 + [F] (fluorine atom)	498.2
C-H	O=C(CCF)SCc1[c]cc(C(F)(F)F)cc1 + [H] (hydrogen atom)	478.8
C-H	O=C(CCF)SCc1c[c]c(C(F)(F)F)cc1 + [H] (hydrogen atom)	477.3
C-F	[CH2]CC(=O)SCc1ccc(C(F)(F)F)cc1 + [F] (fluorine atom)	469.9
C-C	O=C(CCF)SCc1cc[c]cc1 + F[C](F)F	463.6
C-H	O=C(C[CH]F)SCc1ccc(C(F)(F)F)cc1 + [H] (hydrogen atom)	423.5
C-C	[CH2]SC(=O)CCF + FC(F)(F)c1cc[c]cc1	410.0
C-H	O=C([CH]CF)SCc1ccc(C(F)(F)F)cc1 + [H] (hydrogen atom)	395.0
C-C	[CH2]C(=O)SCc1ccc(C(F)(F)F)cc1 + [CH2]F	361.2
C-H	O=C(CCF)S[CH]c1ccc(C(F)(F)F)cc1 + [H] (hydrogen atom)	357.5
C-C	O=[C]SCc1ccc(C(F)(F)F)cc1 + [CH2]CF	350.5
C-S	O=[C]CCF + FC(F)(F)c1ccc(C[S])cc1	324.4
C-S	O=C([S])CCF + [CH2]c1ccc(C(F)(F)F)cc1	277.3